**Geometry, calculated (isolated molecules, Å, at the energy minimum)**

24
C11H12O
H -3.6312 -1.8867 -2.9212
O -1.7649 -1.1349 -2.4536
C -1.2486 -0.3979 -1.4261
C -3.4338 -0.7028 -1.0377
H 1.6275 0.1686 4.1865
H 2.4662 2.1068 1.4373
C 0.1551 -0.0117 -1.5395
H -2.1290 0.4818 0.3600
H 1.7856 0.3227 -2.8343
H -4.4141 -0.6807 -0.5971
H 0.2100 -0.2184 -3.6484
H 3.1880 1.3036 2.8364
C 1.4290 0.3420 2.0866
H 3.3729 0.6171 1.2196
C 1.0446 -0.0648 3.3069
C 0.9201 0.3362 -0.3414
C 2.6850 1.1376 1.8870
C -3.0867 -1.3085 -2.1984
C 0.6138 0.0034 0.9254
C 0.7473 0.0364 -2.7482
H -0.2803 -0.5741 1.1242
H 0.1407 -0.6430 3.4426
C -2.2360 -0.1098 -0.5308
H 1.8388 0.8771 -0.5358

Structure: C=C(C)/C=C/C(=C)c1ccco1